**Enthalpies of isomers, computed (gas phase, 298.15 K)**

**C13H17NO (±1 kJ/mol)**

{"isomer": "C=C[C@@H](N/C=C/OC)c1ccc(C)cc1", "relative_enthalpy_kj_per_mol": 8.9}
{"isomer": "C=C[C@@H](N/C=C\\OC)c1ccc(C)cc1", "relative_enthalpy_kj_per_mol": 0.0}

**C8H10O3 (±2 kJ/mol)**

{"isomer": "C=CCC(=O)CCC(=O)C=O", "relative_enthalpy_kj_per_mol": 0.0}
{"isomer": "C#CCC(=O)CCC(=O)OC", "relative_enthalpy_kj_per_mol": 33.3}
{"isomer": "C#CC(=O)CCC(=O)CCO", "relative_enthalpy_kj_per_mol": 80.2}

**C7H10FNO3 (±0.9 kJ/mol)**

{"isomer": "CC(=O)N[C@@H]1C(=O)OC[C@H]1CF", "relative_enthalpy_kj_per_mol": 0.0}
{"isomer": "CC(=O)N[C@@H]1C(=O)OC[C@@H]1CF", "relative_enthalpy_kj_per_mol": 3.1}

**C9H20N2O2 (±2 kJ/mol)**

{"isomer": "CCO[C@@H]1C[C@@H](C)N([C@H](C)N)[C@@H]1O", "relative_enthalpy_kj_per_mol": 83.9}
{"isomer": "CN(C)[C@@H](CO)C1([C@H](N)O)CCC1", "relative_enthalpy_kj_per_mol": 182.9}
{"isomer": "CN(C)COC(=O)[C@@H](N)C(C)(C)C", "relative_enthalpy_kj_per_mol": 40.6}
{"isomer": "CN(C)COC(=O)NCC(C)(C)C", "relative_enthalpy_kj_per_mol": 0.0}
{"isomer": "CC(C)(C)[C@@H]1NC[C@@H]([C@@H](N)CO)O1", "relative_enthalpy_kj_per_mol": 67.8}
{"isomer": "C[C@@H]1CC[C@@H](CCO)[C@H](N)[C@H]1NO", "relative_enthalpy_kj_per_mol": 170.3}
{"isomer": "CN(C)CNC(=O)OCC(C)(C)C", "relative_enthalpy_kj_per_mol": 10.7}
{"isomer": "CN(C)[C@@H](N)C(=O)OCC(C)(C)C", "relative_enthalpy_kj_per_mol": 45.4}
{"isomer": "CN(CO)[C@@H]1CN[C@@]1(O)C(C)(C)C", "relative_enthalpy_kj_per_mol": 147.5}
{"isomer": "CCO[C@@]1(C)C[C@H](CCO)NCN1", "relative_enthalpy_kj_per_mol": 93.4}
{"isomer": "COCCNC(=O)[C@@H](N)C(C)(C)C", "relative_enthalpy_kj_per_mol": 35.2}
{"isomer": "CC(C)C[C@@H](CCN(C)C)[N+](=O)[O-]", "relative_enthalpy_kj_per_mol": 313.8}

**C7H12O3S (±2 kJ/mol)**

{"isomer": "CC(=O)CCSCCC(=O)O", "relative_enthalpy_kj_per_mol": 0.0}
{"isomer": "COC(=O)CSCCC(C)=O", "relative_enthalpy_kj_per_mol": 44.2}

**C12H10N4O5S (±1.3 kJ/mol)**

{"isomer": "COc1c(C(=O)O)ccc(/C=N\\O)c1/N=C\\Oc1ncsn1", "relative_enthalpy_kj_per_mol": 9.9}
{"isomer": "COc1c(C(=O)O)ccc(/C=N/O)c1/N=C/Oc1ncsn1", "relative_enthalpy_kj_per_mol": 3.8}
{"isomer": "COc1c(C(=O)O)ccc(/C=N/O)c1/N=C\\Oc1ncsn1", "relative_enthalpy_kj_per_mol": 0.0}
{"isomer": "COc1c(C(=O)O)ccc(/C=N\\O)c1/N=C/Oc1ncsn1", "relative_enthalpy_kj_per_mol": 11.0}

**C8H18N2 (±0.8 kJ/mol)**

{"isomer": "NC[C@@H]1CCC[C@@H](CN)C1", "relative_enthalpy_kj_per_mol": 6.8}
{"isomer": "NC[C@@H]1CCC[C@H](CN)C1", "relative_enthalpy_kj_per_mol": 0.0}

**C7H12O3S (±2 kJ/mol)**

{"isomer": "COC/C=C/C=C/S(C)(=O)=O", "relative_enthalpy_kj_per_mol": 127.3}
{"isomer": "CC(=O)C[C@@H](O)/C=C/[S@@](C)=O", "relative_enthalpy_kj_per_mol": 65.2}
{"isomer": "C=CC[C@@H](O)/C=C/S(C)(=O)=O", "relative_enthalpy_kj_per_mol": 91.1}
{"isomer": "CC/C=C/[C@@H](C=O)S(C)(=O)=O", "relative_enthalpy_kj_per_mol": 50.3}
{"isomer": "CSCOC(=O)/C=C/CCO", "relative_enthalpy_kj_per_mol": 0.0}
{"isomer": "CS(=O)(=O)/C=C/C=C/CCO", "relative_enthalpy_kj_per_mol": 82.8}
{"isomer": "CC(=O)C/C=C/CS(C)(=O)=O", "relative_enthalpy_kj_per_mol": 9.7}
{"isomer": "CC(=O)C/C=C/[C@@H](O)[S@](C)=O", "relative_enthalpy_kj_per_mol": 64.6}